Geometry (computed, gas phase, Å, at the energy minimum):

37
C12H23NSi
H -2.5190 2.3943 -0.3756
C 0.3340 -2.3009 -1.4129
H -0.5007 -2.3023 -0.7099
H 1.0669 2.3298 -2.6832
C -3.4930 1.6731 1.9742
H -3.8770 1.1926 2.8713
H -4.5817 0.3499 0.6149
Si 1.9265 -1.7746 -0.5888
H 2.2276 -3.8280 0.7652
C 0.3161 1.3687 1.3837
C 3.3581 -1.9814 -1.7704
C -2.1622 1.1535 1.3890
C -4.1689 1.3577 0.6229
H 4.2833 -1.5872 -1.3467
H 1.2270 1.8788 1.6698
H 3.5206 -3.0377 -1.9906
H -0.2994 -0.0978 0.1427
H 2.5847 0.2657 0.5712
C 2.2177 -2.7562 0.9687
H -2.5486 0.6728 -0.8150
H -2.0965 0.0734 1.5604
C -2.7699 1.3926 -0.0269
C 1.8799 0.9663 -1.3033
H 0.0828 -1.6373 -2.2421
N 0.5202 0.2051 0.6471
H -4.9194 2.0518 0.2523
H 2.8484 0.9626 -1.7941
H -0.9255 2.7169 2.3757
H 3.1738 -1.4685 -2.7149
H 1.4318 -2.5545 1.6969
H 0.4241 -3.3123 -1.8118
C 0.9032 1.7244 -1.8039
C -0.8846 1.8207 1.7717
H -3.4348 2.7493 2.1407
C 1.7527 0.0603 -0.1137
H 3.1741 -2.4948 1.4243
H -0.0721 1.7732 -1.3386
SMILES: C=C[C@@H](N/C=C\C1CCC1)[Si](C)(C)C

50
C17H29F2NO
H 1.9440 0.7059 0.5042
H -0.8410 0.2201 -1.8591
H -0.0728 0.1404 1.9278
H 1.1995 -1.6084 0.6752
H 2.0316 2.5176 1.7632
H 0.8718 1.0251 -0.8323
H -0.0479 3.0348 4.8596
H -1.0947 -1.5305 -0.0815
H 1.7385 -3.2942 -2.2855
H 1.0853 4.6786 2.5549
C -0.1332 0.8144 1.0665
C -0.3102 -1.6130 -0.8413
C -1.3280 2.3904 2.5730
C -1.4013 -3.9039 -1.3541
C 0.1969 -2.5674 -3.6148
H -0.1937 -0.5112 -4.1360
H 0.8477 -2.7537 -4.4714
F 0.8715 3.3963 -0.2245
H -0.2237 4.7706 4.6523
C 0.2897 -4.8765 -2.6154
C 1.1667 2.5173 2.4243
H -1.3028 1.5383 3.2582
C 0.6639 -3.4155 -2.4334
H -1.6080 4.4045 2.8172
N -1.3760 3.5979 3.3808
C 1.1033 3.8152 3.2255
C 0.1551 -1.0827 -3.2751
H -2.1976 -3.2961 -1.7897
H -0.8066 -2.8926 -3.9049
C -0.2658 3.2711 0.5163
H 1.2941 1.6823 3.1206
C -0.1151 -3.1005 -1.1470
O -1.0907 -4.9596 -2.2657
H -0.5162 4.2672 0.8799
H 2.0024 3.9133 3.8365
H -1.1077 0.6380 0.6064
C -0.7681 -0.8447 -2.0849
H -1.7679 -4.3291 -0.4183
C -0.1153 2.2437 1.6253
H -2.2537 2.3124 2.0011
H -1.7762 -1.1675 -2.3586
H 0.8844 -5.5197 -1.9578
F -1.2547 2.9025 -0.3492
C 0.9843 -1.0490 -0.2409
H 0.3943 -5.2276 -3.6415
H 1.8160 -1.2518 -0.9202
C 0.9721 0.4425 0.0831
H 0.4299 -3.5517 -0.3122
C -0.1366 3.8288 4.1118
H 1.1624 -0.7224 -3.0485
SMILES: FC(F)[C@@]1(CCC[C@H]2CCC[C@@H]3COC[C@H]23)CCCNC1